**Calculated electron affinities of radicals (gas phase, 298.15 K, ±1.8 kJ/mol)**

radical: anion; electron affinity (kJ/mol)
FC(F)C=CC[S]: FC(F)C=CC[S-]; 239.6